Calculated enthalpies of homolysis (gas phase, 298.15 K, machine-learned potential, ±0.02 eV)

O=Cc1cnc(C(F)(F)F)cn1:

{"bond": "C-F", "radicals_formed": "O=Cc1cnc([C](F)F)cn1 + [F]", "enthalpy_of_homolysis_ev": 4.971}
{"bond": "C-H", "radicals_formed": "O=Cc1[c]nc(C(F)(F)F)cn1 + [H]", "enthalpy_of_homolysis_ev": 4.744}
{"bond": "C-H", "radicals_formed": "O=Cc1cnc(C(F)(F)F)[c]n1 + [H]", "enthalpy_of_homolysis_ev": 4.729}
{"bond": "C-C", "radicals_formed": "O=Cc1cn[c]cn1 + F[C](F)F", "enthalpy_of_homolysis_ev": 4.413}
{"bond": "C-H", "radicals_formed": "O=[C]c1cnc(C(F)(F)F)cn1 + [H]", "enthalpy_of_homolysis_ev": 4.057}
{"bond": "C-C", "radicals_formed": "[CH]=O + FC(F)(F)c1cn[c]cn1", "enthalpy_of_homolysis_ev": 3.974}

O=Cc1cnc(C2CC2)cn1:

{"bond": "C-C", "radicals_formed": "O=Cc1cn[c]cn1 + [CH]1CC1", "enthalpy_of_homolysis_ev": 4.888}
{"bond": "C-H", "radicals_formed": "O=Cc1cnc(C2[CH]C2)cn1 + [H]", "enthalpy_of_homolysis_ev": 4.798}
{"bond": "C-H", "radicals_formed": "O=Cc1[c]nc(C2CC2)cn1 + [H]", "enthalpy_of_homolysis_ev": 4.716}
{"bond": "C-H", "radicals_formed": "O=Cc1cnc(C2CC2)[c]n1 + [H]", "enthalpy_of_homolysis_ev": 4.667}
{"bond": "C-H", "radicals_formed": "O=Cc1cnc([C]2CC2)cn1 + [H]", "enthalpy_of_homolysis_ev": 4.330}
{"bond": "C-C", "radicals_formed": "[CH]=O + [c]1cnc(C2CC2)cn1", "enthalpy_of_homolysis_ev": 4.085}
{"bond": "C-H", "radicals_formed": "O=[C]c1cnc(C2CC2)cn1 + [H]", "enthalpy_of_homolysis_ev": 4.030}

O=Cc1cnc(C=O)cn1:

{"bond": "C-H", "radicals_formed": "O=Cc1[c]nc(C=O)cn1 + [H]", "enthalpy_of_homolysis_ev": 4.766}
{"bond": "C-H", "radicals_formed": "O=[C]c1cnc(C=O)cn1 + [H]", "enthalpy_of_homolysis_ev": 4.056}
{"bond": "C-C", "radicals_formed": "[CH]=O + O=Cc1cn[c]cn1", "enthalpy_of_homolysis_ev": 4.013}

O=Cc1cnc(CO)cn1:

{"bond": "C-H", "radicals_formed": "O=Cc1[c]nc(CO)cn1 + [H]", "enthalpy_of_homolysis_ev": 4.772}
{"bond": "C-H", "radicals_formed": "O=Cc1cnc(CO)[c]n1 + [H]", "enthalpy_of_homolysis_ev": 4.671}
{"bond": "O-H", "radicals_formed": "[O]Cc1cnc(C=O)cn1 + [H]", "enthalpy_of_homolysis_ev": 4.612}
{"bond": "C-C", "radicals_formed": "O=Cc1cn[c]cn1 + [CH2]O", "enthalpy_of_homolysis_ev": 4.236}
{"bond": "C-C", "radicals_formed": "[CH]=O + OCc1cn[c]cn1", "enthalpy_of_homolysis_ev": 4.074}
{"bond": "C-H", "radicals_formed": "O=[C]c1cnc(CO)cn1 + [H]", "enthalpy_of_homolysis_ev": 4.042}
{"bond": "C-O", "radicals_formed": "[CH2]c1cnc(C=O)cn1 + [OH]", "enthalpy_of_homolysis_ev": 3.555}
{"bond": "C-H", "radicals_formed": "O=Cc1cnc([CH]O)cn1 + [H]", "enthalpy_of_homolysis_ev": 3.315}

O=Cc1cnc(Cc2ccccc2)cn1:

{"bond": "C-H", "radicals_formed": "O=Cc1cnc(Cc2cc[c]cc2)cn1 + [H]", "enthalpy_of_homolysis_ev": 4.900}
{"bond": "C-H", "radicals_formed": "O=Cc1cnc(Cc2c[c]ccc2)cn1 + [H]", "enthalpy_of_homolysis_ev": 4.886}
{"bond": "C-H", "radicals_formed": "O=Cc1cnc(Cc2[c]cccc2)cn1 + [H]", "enthalpy_of_homolysis_ev": 4.880}
{"bond": "C-H", "radicals_formed": "O=Cc1[c]nc(Cc2ccccc2)cn1 + [H]", "enthalpy_of_homolysis_ev": 4.725}
{"bond": "C-H", "radicals_formed": "O=Cc1cnc(Cc2ccccc2)[c]n1 + [H]", "enthalpy_of_homolysis_ev": 4.670}
{"bond": "C-C", "radicals_formed": "[CH]=O + [c]1cnc(Cc2ccccc2)cn1", "enthalpy_of_homolysis_ev": 4.056}
{"bond": "C-H", "radicals_formed": "O=[C]c1cnc(Cc2ccccc2)cn1 + [H]", "enthalpy_of_homolysis_ev": 4.033}
{"bond": "C-C", "radicals_formed": "[CH2]c1cnc(C=O)cn1 + [c]1ccccc1", "enthalpy_of_homolysis_ev": 3.929}
{"bond": "C-C", "radicals_formed": "O=Cc1cn[c]cn1 + [CH2]c1ccccc1", "enthalpy_of_homolysis_ev": 3.844}
{"bond": "C-H", "radicals_formed": "O=Cc1cnc([CH]c2ccccc2)cn1 + [H]", "enthalpy_of_homolysis_ev": 3.602}

O=Cc1cnc(Cl)cn1:

{"bond": "C-H", "radicals_formed": "O=Cc1[c]nc(Cl)cn1 + [H]", "enthalpy_of_homolysis_ev": 4.775}
{"bond": "C-H", "radicals_formed": "O=Cc1cnc(Cl)[c]n1 + [H]", "enthalpy_of_homolysis_ev": 4.742}
{"bond": "C-C", "radicals_formed": "[CH]=O + Clc1cn[c]cn1", "enthalpy_of_homolysis_ev": 4.073}
{"bond": "C-H", "radicals_formed": "O=[C]c1cnc(Cl)cn1 + [H]", "enthalpy_of_homolysis_ev": 4.046}
{"bond": "C-Cl", "radicals_formed": "O=Cc1cn[c]cn1 + [Cl]", "enthalpy_of_homolysis_ev": 4.008}